A relaxed molecule, computed positions (Å). Atoms in the order of the SMILES, hydrogens last

Positions:
C1 1.108 -1.572 2.170
O2 1.102 -1.255 0.781
C3 -0.071 -1.298 0.096
C4 -1.361 -1.363 0.861
C5 -1.667 -0.087 1.610
C6 -2.483 -0.104 2.739
C7 -2.762 1.087 3.394
N8 -2.289 2.276 3.008
C9 -1.506 2.282 1.927
C10 -1.169 1.145 1.201
N11 -0.094 -1.213 -1.170
C12 1.169 -1.040 -1.864
P13 1.500 0.777 -2.044
C14 3.028 0.671 -3.060
C15 0.285 1.150 -3.368
H16 0.460 -0.906 2.736
H17 0.813 -2.608 2.334
H18 2.134 -1.436 2.494
H19 -2.138 -1.546 0.120
H20 -1.367 -2.202 1.558
H21 -2.896 -1.034 3.109
H22 -3.393 1.089 4.273
H23 -1.123 3.249 1.624
H24 -0.519 1.228 0.339
H25 2.018 -1.486 -1.339
H26 1.085 -1.488 -2.855
H27 2.904 0.001 -3.913
H28 3.855 0.317 -2.446
H29 3.284 1.664 -3.428
H30 -0.722 1.028 -2.970
H31 0.404 2.183 -3.692
H32 0.407 0.489 -4.228

Bonds of each atom but hydrogen, with their lengths:
C1: O2 1.425, H16 1.088, H17 1.090, H18 1.085
O2: C1 1.425, C3 1.359
C3: O2 1.359, C4 1.501, N11 1.269
C4: C3 1.501, C5 1.511, H19 1.089, H20 1.091
C5: C4 1.511, C6 1.393, C10 1.390
C6: C5 1.393, C7 1.388, H21 1.083
C7: C6 1.388, N8 1.337, H22 1.082
N8: C7 1.337, C9 1.335
C9: N8 1.335, C10 1.390, H23 1.083
C10: C5 1.390, C9 1.390, H24 1.083
N11: C3 1.269, C12 1.451
C12: N11 1.451, P13 1.856, H25 1.093, H26 1.091
P13: C12 1.856, C14 1.838, C15 1.835
C14: P13 1.838, H27 1.092, H28 1.089, H29 1.089
C15: P13 1.835, H30 1.090, H31 1.089, H32 1.092

Double bond: C3=N11
Aromatic bonds: C5:C6, C5:C10, C6:C7, C7:N8, N8:C9, C9:C10

SMILES: CO/C(Cc1ccncc1)=N\CP(C)C